# Calculated conformers (isolated molecules, atoms numbered as in the SMILES, hydrogens last, ±0.4 kJ/mol)

## CN(C)[N@]1C[C@H]1B(O)O

conformer: shape, relative energy (kJ/mol)
- 1: C1-N2-N4-C5 -89°; C5-C6-B7-O8 -119°; C6-B7-O8-H19 180°; C6-B7-O9-H20 5°, 0.0
- 2: C1-N2-N4-C5 -89°; C5-C6-B7-O8 -116°; C6-B7-O8-H19 0°; C6-B7-O9-H20 5°, 8.9

## CN(C)[N@]1C[C@@H]1C(=O)O

- 1: C1-N2-N4-C5 -82°; C5-C6-C7-O8 129°; C6-C7-O9-H19 -12°, 0.0
- 2: C1-N2-N4-C5 -81°; C5-C6-C7-O8 14°; C6-C7-O9-H19 -179°, 16.6
- 3: C1-N2-N4-C5 162°; C5-C6-C7-O8 -162°; C6-C7-O9-H19 -179°, 17.0

## CN(C)[N@]1C[C@H]1C(F)F

- 1: C1-N2-N4-C5 154°; C5-C6-C7-F8 -87°, 0.0
- 2: C1-N2-N4-C5 154°; C5-C6-C7-F8 -101°, 4.4
- 3: C1-N2-N4-C5 154°; C5-C6-C7-F8 144°, 6.3

## CN(C)[N@]1C[C@@H]1C(F)F

- 1: C1-N2-N4-C5 -83°; C5-C6-C7-F8 -160°, 0.0
- 2: C1-N2-N4-C5 -80°; C5-C6-C7-F8 -139°, 17.4